## Electron affinities of radicals, computed (isolated molecules, 298.15 K, ±0.5 kcal/mol)

radical: anion | electron affinity (kcal/mol)
[NH]CC=Cc1cccc(S)c1: [NH-]CC=Cc1cccc(S)c1 | 29.5
NCC=Cc1cccc([S])c1: NCC=Cc1cccc([S-])c1 | 56.9
[C]#CCC1CO1: [C-]#CCC1CO1 | 71.3